Molecules in contact (computed, isolated molecules, best geometry found, against the relaxed molecules far apart, ±0.4 kJ/mol):

pair: interaction energy (kJ/mol); closest contact
- COC(=O)CS with furan (c1ccoc1): -19; H···O 2.66 Å
- [C-]#[N+]CCCO with hydrogen fluoride (F): -41; O···H 1.67 Å